## Conformers of CO/C(CCCO)=N/Cc1ccc(C#N)cc1, computed (isolated molecules, atoms numbered as in the SMILES, hydrogens last, from a machine-learned potential, ±0.1 kcal/mol)

conformer: shape | ΔE (kcal/mol)
1: C1-O2-C3-C4 179°; O2-C3-C4-C5 53°; C3-C4-C5-C6 65°; C4-C5-C6-O7 66°; C5-C6-O7-H27 -93° | 0.00
2: C1-O2-C3-C4 -177°; O2-C3-C4-C5 96°; C3-C4-C5-C6 165°; C4-C5-C6-O7 -66°; C5-C6-O7-H27 175° | 0.19
3: C1-O2-C3-C4 178°; O2-C3-C4-C5 -76°; C3-C4-C5-C6 -179°; C4-C5-C6-O7 61°; C5-C6-O7-H27 -179° | 0.19
4: C1-O2-C3-C4 179°; O2-C3-C4-C5 -73°; C3-C4-C5-C6 -67°; C4-C5-C6-O7 -61°; C5-C6-O7-H27 -69° | 0.33
5: C1-O2-C3-C4 173°; O2-C3-C4-C5 -105°; C3-C4-C5-C6 57°; C4-C5-C6-O7 -68°; C5-C6-O7-H27 -59° | 0.88